Geometry and vibrations, computed (gas phase, Å, at the energy minimum):

CN(CC(=O)O)[C@]1(O)OCCC[C@@H]1CCO, C10H19NO5

Vibrational wavenumbers, cm⁻¹: 18, 46, 68, 96, 130, 141, 158, 180, 202, 222, 242, 253, 270, 310, 333, 360, 378, 398, 416, 442, 459, 514, 522, 546, 567, 576, 596, 643, 688, 726, 784, 825, 868, 882, 902, 922, 926, 964, 987, 1012, 1026, 1045, 1051, 1078, 1104, 1113, 1121, 1131, 1152, 1162, 1185, 1203, 1211, 1234, 1248, 1274, 1275, 1317, 1324, 1332, 1347, 1357, 1367, 1393, 1398, 1408, 1422, 1426, 1432, 1440, 1459, 1478, 1485, 1489, 1497, 1505, 1513, 1514, 1519, 1812, 2945, 3013, 3015, 3042, 3043, 3044, 3052, 3069, 3073, 3086, 3088, 3097, 3101, 3116, 3118, 3176, 3752, 3767, 3800
Zero-point energy: 189.9 kcal/mol
Entropy at 298.15 K (vibrations below 60 cm^-1 counted as 60): 528.0 J/(mol K)
Rotational constants (GHz): 0.810, 0.414, 0.320

35
CN(CC(=O)O)[C@]1(O)OCCC[C@@H]1CCO
H -2.071 0.537 -2.003
O -0.560 1.149 -3.231
C 0.112 -1.964 2.449
C -0.777 -0.733 2.310
N 0.910 0.463 -0.875
H -1.813 -0.981 2.548
H 2.543 -0.755 -1.367
H -3.285 -1.291 -1.171
H 1.188 2.575 -0.895
H -1.214 0.791 0.870
H -0.454 0.033 3.015
H 0.156 -2.293 3.489
O 0.240 3.224 -2.999
H 2.177 1.157 1.241
O -2.645 0.679 -1.241
H -0.285 -2.793 1.862
H -0.441 2.021 -0.517
H -1.574 -2.092 0.320
H 1.992 -0.934 2.644
C -0.713 -0.178 0.883
O 1.507 -1.115 0.642
H -0.146 3.280 -3.883
C 1.513 -1.647 1.969
C -2.765 -0.554 -0.552
H 3.005 0.908 -0.943
H -0.795 -1.243 -1.003
O 1.237 1.050 1.413
C -1.417 -1.104 -0.118
H 2.209 0.569 -2.484
H 2.131 -2.539 1.907
C -0.008 1.980 -2.554
C 0.757 0.063 0.510
H -3.393 -0.350 0.316
C 2.243 0.283 -1.433
C 0.440 1.807 -1.121

CN(CC(=O)O)[C@H]1CC[C@H](C[C@H]2CCOC[C@H](C(=O)O)C2)CCS1, C17H29NO5S

Vibrational wavenumbers, cm⁻¹: 15, 26, 34, 42, 49, 57, 71, 87, 102, 110, 145, 179, 179, 198, 216, 219, 233, 244, 260, 278, 298, 312, 327, 350, 363, 374, 376, 396, 410, 418, 445, 472, 484, 496, 503, 553, 556, 573, 612, 636, 642, 649, 667, 697, 735, 757, 776, 800, 817, 830, 835, 861, 870, 890, 898, 925, 931, 952, 971, 981, 988, 1027, 1036, 1049, 1055, 1058, 1083, 1098, 1110, 1122, 1127, 1138, 1147, 1149, 1163, 1170, 1181, 1185, 1194, 1205, 1220, 1230, 1240, 1266, 1270, 1282, 1290, 1294, 1307, 1315, 1316, 1328, 1330, 1335, 1345, 1352, 1355, 1362, 1377, 1384, 1389, 1392, 1403, 1408, 1412, 1416, 1418, 1428, 1441, 1446, 1465, 1469, 1479, 1484, 1493, 1495, 1500, 1501, 1507, 1518, 1523, 1531, 1792, 1814, 2997, 2997, 3006, 3009, 3014, 3017, 3022, 3027, 3041, 3043, 3055, 3056, 3058, 3066, 3066, 3066, 3073, 3076, 3092, 3093, 3093, 3101, 3103, 3104, 3122, 3123, 3133, 3709, 3768
Zero-point energy: 289.5 kcal/mol
Entropy at 298.15 K (vibrations below 60 cm^-1 counted as 60): 685.1 J/(mol K)
Rotational constants (GHz): 0.361, 0.140, 0.126

53
CN(CC(=O)O)[C@H]1CC[C@H](C[C@H]2CCOC[C@H](C(=O)O)C2)CCS1
H 2.120 0.827 -1.695
O -2.918 4.699 0.076
H 1.561 -0.552 2.718
H 3.022 -2.182 2.103
C -1.681 -1.047 1.893
H -0.977 -2.440 4.459
H -2.630 0.167 0.832
C -0.509 -1.085 2.844
H -0.772 3.461 0.714
H -0.822 -3.217 2.884
H 2.584 -3.514 1.039
H 2.397 -4.091 3.456
O -2.036 0.217 1.597
H -0.651 -0.290 3.576
S -2.076 0.714 -1.913
C -0.672 1.866 -2.263
H 1.767 2.966 -1.663
O 0.929 -2.785 3.888
H 2.144 -2.129 -0.840
C 1.600 -3.577 2.919
O -1.904 4.679 -1.922
C 1.706 -1.317 -0.249
C -2.019 4.229 -0.812
H -2.395 -1.511 -2.452
H -1.113 2.614 -2.929
C 0.875 3.476 -1.310
C 0.747 -0.752 2.022
H 0.906 -4.335 2.538
H 0.023 0.656 -3.867
C -1.220 3.089 -0.208
C 2.182 -2.789 1.754
H 0.086 -2.332 -2.230
H -0.875 -2.055 -0.786
H 0.557 0.172 1.477
H 1.090 1.949 -3.453
H 2.524 -0.625 -0.019
O -2.206 -2.002 1.375
C -1.489 -0.905 -2.475
H 1.877 -0.440 -2.873
C 1.349 0.231 -2.188
C -0.399 -2.450 3.535
H 0.584 4.235 -2.044
H -1.931 2.323 0.095
H 0.286 -2.491 0.832
C -0.395 -1.554 -1.627
H 1.131 3.977 -0.377
C 1.165 -1.882 1.066
H -3.400 5.407 -0.371
N -0.187 2.509 -1.035
H 0.144 0.132 -0.458
H -1.200 -0.823 -3.520
C 0.659 -0.588 -1.097
C 0.461 1.172 -3.015

CN(CC(=O)O)[C@H]1CC[C@H](C[C@H]2CCOC[C@@H](C(=O)O)C2)CCS1, C17H29NO5S

Vibrational wavenumbers, cm⁻¹: 13, 26, 27, 34, 40, 55, 66, 83, 100, 106, 120, 143, 176, 188, 206, 208, 222, 240, 248, 258, 266, 283, 297, 305, 338, 365, 385, 400, 431, 445, 454, 469, 476, 493, 531, 564, 568, 575, 599, 627, 653, 655, 693, 730, 757, 790, 804, 829, 845, 846, 867, 876, 885, 894, 903, 925, 950, 961, 985, 997, 1007, 1021, 1039, 1044, 1054, 1063, 1076, 1087, 1114, 1118, 1127, 1131, 1145, 1155, 1156, 1164, 1180, 1188, 1206, 1224, 1230, 1236, 1246, 1262, 1271, 1273, 1288, 1290, 1310, 1310, 1316, 1323, 1332, 1338, 1343, 1357, 1363, 1364, 1374, 1384, 1389, 1394, 1401, 1408, 1411, 1415, 1417, 1420, 1440, 1462, 1475, 1476, 1483, 1484, 1485, 1490, 1498, 1499, 1512, 1514, 1517, 1520, 1812, 1850, 2993, 2999, 3005, 3007, 3010, 3016, 3023, 3024, 3030, 3033, 3041, 3042, 3047, 3054, 3061, 3064, 3066, 3075, 3080, 3083, 3085, 3088, 3093, 3099, 3114, 3127, 3128, 3531, 3765
Zero-point energy: 289.3 kcal/mol
Entropy at 298.15 K (vibrations below 60 cm^-1 counted as 60): 696.8 J/(mol K)
Rotational constants (GHz): 0.466, 0.082, 0.079

53
CN(CC(=O)O)[C@H]1CC[C@H](C[C@H]2CCOC[C@@H](C(=O)O)C2)CCS1
H -1.415 3.826 3.169
H 0.626 -1.903 -5.568
C -1.170 -2.279 -5.781
H 2.186 -1.039 -0.297
H 0.892 -2.900 0.465
O 0.019 -1.998 -6.329
H 0.834 1.792 -1.962
H 0.146 2.496 4.378
H 1.446 -1.880 -2.188
H -2.694 3.742 1.959
C 0.340 -1.975 0.303
H 1.660 -0.677 1.317
H 0.481 -4.237 -4.605
C -1.844 1.637 4.208
C 1.056 0.755 -1.703
H -0.361 0.515 -0.112
H 1.005 2.941 2.322
C 1.277 1.732 0.598
C 0.605 -3.760 -3.635
H 2.138 0.636 -1.829
O 1.411 0.870 5.641
C 0.150 0.586 5.249
H -0.614 3.719 0.750
S -0.710 -2.151 -1.165
H -0.375 -1.871 1.120
C 0.328 -0.113 -2.728
C -0.869 2.819 1.317
C 0.727 0.545 -0.217
H 0.016 -4.305 -2.891
H 2.290 1.494 0.938
H -2.262 0.662 4.443
H -0.726 0.168 -2.741
H -1.604 -1.305 -3.964
N 0.196 -2.362 -3.735
H -1.391 2.148 0.631
C -1.866 3.188 2.401
H -2.138 2.335 5.001
H 1.373 2.602 -0.056
C 0.224 1.036 2.814
C -0.318 1.530 4.168
O -2.421 2.019 2.981
C 1.300 -0.790 0.294
C 0.427 2.168 1.802
H -1.824 -3.050 -3.897
H 1.657 -3.809 -3.359
O -2.155 -2.491 -6.430
C -1.163 -2.257 -4.256
H 1.196 0.570 2.990
H 1.649 0.197 6.292
H -0.444 0.267 2.419
C 0.436 -1.619 -2.508
O -0.471 -0.339 5.703
H 0.741 0.113 -3.715

CN(CC(=O)O)[C@H]1CCc2nc[nH]c21, C9H13N3O2

Vibrational wavenumbers, cm⁻¹: 50, 66, 86, 137, 154, 185, 230, 247, 255, 287, 314, 412, 476, 494, 528, 558, 571, 591, 646, 677, 680, 737, 761, 839, 870, 878, 910, 918, 959, 967, 980, 995, 1044, 1066, 1102, 1134, 1154, 1174, 1179, 1214, 1221, 1241, 1256, 1283, 1304, 1315, 1322, 1348, 1378, 1401, 1409, 1438, 1455, 1471, 1479, 1490, 1503, 1512, 1521, 1528, 1631, 1855, 3004, 3014, 3049, 3052, 3056, 3090, 3097, 3108, 3114, 3129, 3261, 3388, 3638
Zero-point energy: 141.4 kcal/mol
Entropy at 298.15 K (vibrations below 60 cm^-1 counted as 60): 457.9 J/(mol K)
Rotational constants (GHz): 0.943, 0.683, 0.466

27
CN(CC(=O)O)[C@H]1CCc2nc[nH]c21
H -0.007 -2.591 0.804
H 1.515 2.346 -0.136
N 0.037 -0.025 -1.442
H -0.085 0.524 -3.455
H 1.874 0.014 -0.524
C 0.412 0.852 -2.545
C 0.843 0.244 -0.239
C 0.756 1.707 0.311
H 1.875 1.857 2.196
O -0.940 -2.413 -1.290
C 0.444 -0.509 0.984
C -1.861 -1.497 -0.937
H 0.201 2.377 2.338
C 0.478 0.234 2.120
N 0.248 -0.531 3.233
H -0.174 -2.616 3.326
H -0.218 2.113 0.033
H -1.725 0.545 -0.347
C -1.400 -0.064 -1.192
N 0.209 -1.801 1.388
H 0.152 1.900 -2.364
H -1.935 0.285 -2.075
H 1.488 0.787 -2.699
H -0.187 -1.861 -1.606
O -2.931 -1.787 -0.487
C 0.072 -1.742 2.747
C 0.858 1.653 1.859

CN(CC(=O)O)c1cc(F)cc(OC(F)(F)F)c1, C10H9F4NO3

Vibrational wavenumbers, cm⁻¹: 13, 28, 37, 57, 78, 114, 122, 166, 182, 219, 225, 252, 280, 314, 332, 368, 424, 441, 458, 510, 521, 532, 554, 584, 593, 620, 628, 650, 667, 682, 691, 740, 815, 834, 840, 864, 875, 938, 995, 1014, 1045, 1073, 1141, 1151, 1167, 1176, 1210, 1215, 1252, 1264, 1304, 1307, 1318, 1338, 1359, 1413, 1424, 1463, 1487, 1500, 1510, 1525, 1538, 1642, 1682, 1831, 3024, 3074, 3101, 3119, 3140, 3235, 3246, 3260, 3769
Zero-point energy: 119.5 kcal/mol
Entropy at 298.15 K (vibrations below 60 cm^-1 counted as 60): 544.4 J/(mol K)
Rotational constants (GHz): 0.822, 0.201, 0.178

27
CN(CC(=O)O)c1cc(F)cc(OC(F)(F)F)c1
H 1.679 -1.139 0.270
F 3.692 2.401 -1.625
C 0.954 1.418 -1.821
C -1.084 0.530 -0.806
F 3.458 1.003 -3.238
C -0.342 -0.432 -0.100
H 0.378 -1.439 2.350
H -2.155 0.624 -0.730
C -0.145 -2.104 1.658
H 0.581 -2.722 1.134
C 1.661 0.465 -1.106
H -0.790 -2.766 2.231
H -3.818 1.098 2.825
O 3.042 0.320 -1.156
C 3.785 1.112 -1.950
C -2.325 -1.134 1.098
C 1.049 -0.442 -0.256
O -1.594 0.562 2.658
N -0.964 -1.370 0.710
F 5.043 0.739 -1.809
H -2.712 -2.022 1.598
H 1.403 2.140 -2.481
C -2.487 0.030 2.060
C -0.417 1.407 -1.632
H -2.965 -0.973 0.233
F -1.145 2.318 -2.296
O -3.782 0.378 2.182

CN(CC(=O)O)c1cnnnc1N(C)[C@@H]1C[C@@H]2CCNCC[C@@H]2C1, C16H26N6O2

Vibrational wavenumbers, cm⁻¹: 23, 26, 41, 45, 61, 80, 96, 102, 125, 146, 167, 190, 203, 232, 241, 248, 268, 279, 302, 304, 332, 348, 355, 363, 372, 391, 410, 432, 458, 499, 509, 523, 529, 542, 578, 598, 604, 646, 652, 656, 681, 704, 770, 786, 806, 855, 868, 869, 888, 890, 914, 925, 939, 957, 974, 988, 1013, 1021, 1028, 1040, 1060, 1072, 1077, 1102, 1105, 1109, 1131, 1141, 1148, 1150, 1156, 1171, 1178, 1190, 1198, 1214, 1225, 1242, 1247, 1254, 1268, 1269, 1278, 1298, 1315, 1330, 1333, 1342, 1346, 1358, 1361, 1369, 1377, 1382, 1394, 1396, 1407, 1421, 1434, 1443, 1452, 1464, 1467, 1475, 1479, 1490, 1491, 1493, 1494, 1508, 1508, 1512, 1512, 1518, 1519, 1559, 1591, 1826, 2927, 2928, 2986, 3001, 3016, 3019, 3024, 3031, 3035, 3040, 3048, 3068, 3074, 3075, 3078, 3087, 3088, 3091, 3106, 3107, 3128, 3153, 3164, 3218, 3535, 3770
Zero-point energy: 270.7 kcal/mol
Entropy at 298.15 K (vibrations below 60 cm^-1 counted as 60): 648.3 J/(mol K)
Rotational constants (GHz): 0.365, 0.156, 0.129

50
CN(CC(=O)O)c1cnnnc1N(C)[C@@H]1C[C@@H]2CCNCC[C@@H]2C1
H 1.969 -1.487 -2.808
C -0.558 -2.143 2.296
N 2.929 1.616 -3.683
C 1.039 2.411 -2.288
H -0.169 -0.019 0.855
C -0.743 -0.032 -0.070
H 3.774 0.283 -2.247
N -3.848 0.419 1.479
H 3.126 2.630 -1.816
H 3.632 -0.304 -3.905
H 1.077 -0.178 -3.562
H -1.201 -2.223 1.419
H 2.585 3.585 -3.197
H 0.981 -1.100 4.081
C 2.489 2.612 -2.715
H -2.147 0.397 4.782
C 1.808 -0.405 -2.783
H 0.456 2.118 -3.165
N -4.444 0.871 2.573
H -1.286 1.411 -1.581
N -0.667 -0.817 2.866
H -0.911 2.161 -0.026
N -3.807 0.908 3.714
C 0.834 1.421 -1.148
H 1.424 1.783 -0.302
C 0.004 -0.897 -1.078
C 0.848 -2.456 1.842
H -0.593 -1.020 -1.985
H -3.935 -1.051 -0.546
C -0.028 -0.708 4.165
C -2.579 0.373 3.793
H 0.246 -1.893 -0.707
N -2.100 -0.483 0.269
H -0.872 -2.922 3.002
O 1.770 -1.689 1.784
C 1.254 -0.066 -1.405
H 1.846 -3.892 1.183
H -2.594 -0.938 -1.694
C -0.634 1.354 -0.705
H 2.025 -0.321 -0.673
C 3.124 0.280 -3.137
H -0.566 -1.262 4.945
H 0.642 3.373 -1.954
H 3.796 1.927 -4.098
C -3.061 -0.475 -0.830
H -3.397 0.530 -1.089
O 0.938 -3.749 1.481
C -2.604 -0.069 1.491
C -1.912 -0.202 2.726
H 0.041 0.337 4.456